**Bond dissociation enthalpies (computed, isolated molecules, 298.15 K, ±2 kJ/mol)**

Nc1nnc(S(=O)(=O)Nc2nnnn2C(F)(F)S(N)(=O)=O)[nH]1:

{"bond": "C-N", "radicals_formed": "amino radical, [NH2] + NS(=O)(=O)C(F)(F)n1nnnc1NS(=O)(=O)c1nn[c][nH]1", "bond_dissociation_enthalpy_kj_per_mol": 486}
{"bond": "C-S", "radicals_formed": "Nc1nn[c][nH]1 + NS(=O)(=O)C(F)(F)n1nnnc1N[S](=O)=O", "bond_dissociation_enthalpy_kj_per_mol": 402}
{"bond": "N-S", "radicals_formed": "Nc1nnc([S](=O)=O)[nH]1 + [NH]c1nnnn1C(F)(F)S(N)(=O)=O", "bond_dissociation_enthalpy_kj_per_mol": 300}
{"bond": "C-N", "radicals_formed": "[NH]S(=O)(=O)c1nnc(N)[nH]1 + NS(=O)(=O)C(F)(F)n1[c]nnn1", "bond_dissociation_enthalpy_kj_per_mol": 498}
{"bond": "C-N", "radicals_formed": "Nc1nnc(S(=O)(=O)NC2=NN=N[N]2)[nH]1 + NS(=O)(=O)[C](F)F", "bond_dissociation_enthalpy_kj_per_mol": 378}
{"bond": "C-F", "radicals_formed": "Nc1nnc(S(=O)(=O)Nc2nnnn2[C](F)S(N)(=O)=O)[nH]1 + fluorine atom, [F]", "bond_dissociation_enthalpy_kj_per_mol": 476}
{"bond": "C-S", "radicals_formed": "Nc1nnc(S(=O)(=O)Nc2nnnn2[C](F)F)[nH]1 + N[S](=O)=O", "bond_dissociation_enthalpy_kj_per_mol": 309}
{"bond": "N-S", "radicals_formed": "Nc1nnc(S(=O)(=O)Nc2nnnn2C(F)(F)[S](=O)=O)[nH]1 + amino radical, [NH2]", "bond_dissociation_enthalpy_kj_per_mol": 364}
{"bond": "N-H", "radicals_formed": "[NH]c1nnc(S(=O)(=O)Nc2nnnn2C(F)(F)S(N)(=O)=O)[nH]1 + hydrogen atom, [H]", "bond_dissociation_enthalpy_kj_per_mol": 392}
{"bond": "N-H", "radicals_formed": "Nc1nnc(S(=O)(=O)[N]c2nnnn2C(F)(F)S(N)(=O)=O)[nH]1 + hydrogen atom, [H]", "bond_dissociation_enthalpy_kj_per_mol": 427}
{"bond": "N-H", "radicals_formed": "[NH]S(=O)(=O)C(F)(F)n1nnnc1NS(=O)(=O)c1nnc(N)[nH]1 + hydrogen atom, [H]", "bond_dissociation_enthalpy_kj_per_mol": 496}
{"bond": "N-H", "radicals_formed": "NC1=NN=C(S(=O)(=O)Nc2nnnn2C(F)(F)S(N)(=O)=O)[N]1 + hydrogen atom, [H]", "bond_dissociation_enthalpy_kj_per_mol": 382}

CC(=O)Oc1cccc(C(N)=O)n1:

{"bond": "C-C", "radicals_formed": "methyl radical, [CH3] + NC(=O)c1cccc(O[C]=O)n1", "bond_dissociation_enthalpy_kj_per_mol": 388}
{"bond": "C-O", "radicals_formed": "acetyl radical, C[C]=O + NC(=O)c1cccc([O])n1", "bond_dissociation_enthalpy_kj_per_mol": 335}
{"bond": "C-O", "radicals_formed": "CC([O])=O + NC(=O)c1ccc[c]n1", "bond_dissociation_enthalpy_kj_per_mol": 413}
{"bond": "C-C", "radicals_formed": "CC(=O)Oc1ccc[c]n1 + N[C]=O", "bond_dissociation_enthalpy_kj_per_mol": 421}
{"bond": "C-N", "radicals_formed": "CC(=O)Oc1cccc([C]=O)n1 + amino radical, [NH2]", "bond_dissociation_enthalpy_kj_per_mol": 439}
{"bond": "C-H", "radicals_formed": "[CH2]C(=O)Oc1cccc(C(N)=O)n1 + hydrogen atom, [H]", "bond_dissociation_enthalpy_kj_per_mol": 412}
{"bond": "C-H", "radicals_formed": "CC(=O)Oc1[c]ccc(C(N)=O)n1 + hydrogen atom, [H]", "bond_dissociation_enthalpy_kj_per_mol": 478}
{"bond": "C-H", "radicals_formed": "CC(=O)Oc1c[c]cc(C(N)=O)n1 + hydrogen atom, [H]", "bond_dissociation_enthalpy_kj_per_mol": 472}
{"bond": "C-H", "radicals_formed": "CC(=O)Oc1cc[c]c(C(N)=O)n1 + hydrogen atom, [H]", "bond_dissociation_enthalpy_kj_per_mol": 488}
{"bond": "N-H", "radicals_formed": "CC(=O)Oc1cccc(C([NH])=O)n1 + hydrogen atom, [H]", "bond_dissociation_enthalpy_kj_per_mol": 487}

N#Cc1c(Cl)cccc1C=NC(N)n1nnc(OCB(O)O)n1:

{"bond": "C-C", "radicals_formed": "[C]#N + NC(N=Cc1[c]c(Cl)ccc1)n1nnc(OCB(O)O)n1", "bond_dissociation_enthalpy_kj_per_mol": 556}
{"bond": "C-Cl", "radicals_formed": "N#Cc1[c]cccc1C=NC(N)n1nnc(OCB(O)O)n1 + chlorine atom, [Cl]", "bond_dissociation_enthalpy_kj_per_mol": 404}
{"bond": "C-C", "radicals_formed": "N#Cc1[c]cccc1Cl + [CH]=NC(N)n1nnc(OCB(O)O)n1", "bond_dissociation_enthalpy_kj_per_mol": 457}
{"bond": "C-N", "radicals_formed": "[N]=Cc1cccc(Cl)c1C#N + N[CH]n1nnc(OCB(O)O)n1", "bond_dissociation_enthalpy_kj_per_mol": 286}
{"bond": "C-N", "radicals_formed": "N#Cc1c(Cl)cccc1C=N[CH]n1nnc(OCB(O)O)n1 + amino radical, [NH2]", "bond_dissociation_enthalpy_kj_per_mol": 291}
{"bond": "C-N", "radicals_formed": "N#Cc1c(Cl)cccc1C=N[CH]N + OB(O)COC1=N[N]N=N1", "bond_dissociation_enthalpy_kj_per_mol": 257}
{"bond": "C-O", "radicals_formed": "N#Cc1c(Cl)cccc1C=NC(N)n1n[c]nn1 + [O]CB(O)O", "bond_dissociation_enthalpy_kj_per_mol": 458}
{"bond": "C-O", "radicals_formed": "N#Cc1c(Cl)cccc1C=NC(N)n1nnc([O])n1 + [CH2]B(O)O", "bond_dissociation_enthalpy_kj_per_mol": 279}
{"bond": "C-B", "radicals_formed": "[CH2]Oc1nnn(C(N)N=Cc2cccc(Cl)c2C#N)n1 + O[B]O", "bond_dissociation_enthalpy_kj_per_mol": 432}
{"bond": "B-O", "radicals_formed": "N#Cc1c(Cl)cccc1C=NC(N)n1nnc(OC[B]O)n1 + hydroxyl radical, [OH]", "bond_dissociation_enthalpy_kj_per_mol": 633}
{"bond": "C-H", "radicals_formed": "N#Cc1c(Cl)[c]ccc1C=NC(N)n1nnc(OCB(O)O)n1 + hydrogen atom, [H]", "bond_dissociation_enthalpy_kj_per_mol": 482}
{"bond": "C-H", "radicals_formed": "N#Cc1c(Cl)c[c]cc1C=NC(N)n1nnc(OCB(O)O)n1 + hydrogen atom, [H]", "bond_dissociation_enthalpy_kj_per_mol": 474}
{"bond": "C-H", "radicals_formed": "N#Cc1c(C=NC(N)n2nnc(OCB(O)O)n2)[c]ccc1Cl + hydrogen atom, [H]", "bond_dissociation_enthalpy_kj_per_mol": 485}
{"bond": "C-H", "radicals_formed": "N#Cc1c(Cl)cccc1[C]=NC(N)n1nnc(OCB(O)O)n1 + hydrogen atom, [H]", "bond_dissociation_enthalpy_kj_per_mol": 406}
{"bond": "C-H", "radicals_formed": "N#Cc1c(Cl)cccc1C=N[C](N)n1nnc(OCB(O)O)n1 + hydrogen atom, [H]", "bond_dissociation_enthalpy_kj_per_mol": 296}
{"bond": "N-H", "radicals_formed": "N#Cc1c(Cl)cccc1C=NC([NH])n1nnc(OCB(O)O)n1 + hydrogen atom, [H]", "bond_dissociation_enthalpy_kj_per_mol": 444}
{"bond": "C-H", "radicals_formed": "N#Cc1c(Cl)cccc1C=NC(N)n1nnc(O[CH]B(O)O)n1 + hydrogen atom, [H]", "bond_dissociation_enthalpy_kj_per_mol": 384}
{"bond": "O-H", "radicals_formed": "N#Cc1c(Cl)cccc1C=NC(N)n1nnc(OCB([O])O)n1 + hydrogen atom, [H]", "bond_dissociation_enthalpy_kj_per_mol": 492}

CC(C)(C)C1CN(S)CCO1:

{"bond": "C-C", "radicals_formed": "methyl radical, [CH3] + C[C](C)C1CN(S)CCO1", "bond_dissociation_enthalpy_kj_per_mol": 365}
{"bond": "C-C", "radicals_formed": "tert-butyl radical, C[C](C)C + SN1C[CH]OCC1", "bond_dissociation_enthalpy_kj_per_mol": 358}
{"bond": "N-S", "radicals_formed": "CC(C)(C)C1C[N]CCO1 + sulfanyl radical, [SH]", "bond_dissociation_enthalpy_kj_per_mol": 261}
{"bond": "C-H", "radicals_formed": "[CH2]C(C)(C)C1CN(S)CCO1 + hydrogen atom, [H]", "bond_dissociation_enthalpy_kj_per_mol": 429}
{"bond": "C-H", "radicals_formed": "CC(C)(C)[C]1CN(S)CCO1 + hydrogen atom, [H]", "bond_dissociation_enthalpy_kj_per_mol": 402}
{"bond": "C-H", "radicals_formed": "CC(C)(C)C1[CH]N(S)CCO1 + hydrogen atom, [H]", "bond_dissociation_enthalpy_kj_per_mol": 394}
{"bond": "S-H", "radicals_formed": "CC(C)(C)C1CN([S])CCO1 + hydrogen atom, [H]", "bond_dissociation_enthalpy_kj_per_mol": 296}
{"bond": "C-H", "radicals_formed": "CC(C)(C)C1CN(S)[CH]CO1 + hydrogen atom, [H]", "bond_dissociation_enthalpy_kj_per_mol": 396}
{"bond": "C-H", "radicals_formed": "CC(C)(C)C1CN(S)C[CH]O1 + hydrogen atom, [H]", "bond_dissociation_enthalpy_kj_per_mol": 407}

O=C(O)C1CC([N+](=O)[O-])C(=O)O1:

{"bond": "C-O", "radicals_formed": "O=[C]C1CC([N+](=O)[O-])C(=O)O1 + hydroxyl radical, [OH]", "bond_dissociation_enthalpy_kj_per_mol": 459}
{"bond": "C-C", "radicals_formed": "O=[C]O + O=C1O[CH]CC1[N+](=O)[O-]", "bond_dissociation_enthalpy_kj_per_mol": 367}
{"bond": "O-H", "radicals_formed": "[O]C(=O)C1CC([N+](=O)[O-])C(=O)O1 + hydrogen atom, [H]", "bond_dissociation_enthalpy_kj_per_mol": 471}
{"bond": "C-H", "radicals_formed": "O=C(O)[C]1CC([N+](=O)[O-])C(=O)O1 + hydrogen atom, [H]", "bond_dissociation_enthalpy_kj_per_mol": 378}
{"bond": "C-H", "radicals_formed": "O=C(O)C1[CH]C([N+](=O)[O-])C(=O)O1 + hydrogen atom, [H]", "bond_dissociation_enthalpy_kj_per_mol": 422}
{"bond": "C-H", "radicals_formed": "O=C1OC(C(=O)O)C[C]1[N+](=O)[O-] + hydrogen atom, [H]", "bond_dissociation_enthalpy_kj_per_mol": 409}
{"bond": "C-N", "radicals_formed": "O=C1[CH]CC(C(=O)O)O1 + O=[N+][O-]", "bond_dissociation_enthalpy_kj_per_mol": 209}

CC(CCC(C)(C)C)C(=O)N=[N+]=[N-]:

{"bond": "C-C", "radicals_formed": "methyl radical, [CH3] + CC(C)(C)CC[CH]C(=O)N=[N+]=[N-]", "bond_dissociation_enthalpy_kj_per_mol": 342}
{"bond": "C-C", "radicals_formed": "C[CH]C(=O)N=[N+]=[N-] + [CH2]CC(C)(C)C", "bond_dissociation_enthalpy_kj_per_mol": 336}
{"bond": "C-C", "radicals_formed": "[CH2]C(C)C(=O)N=[N+]=[N-] + [CH2]C(C)(C)C", "bond_dissociation_enthalpy_kj_per_mol": 375}
{"bond": "C-C", "radicals_formed": "[CH2]CC(C)C(=O)N=[N+]=[N-] + tert-butyl radical, C[C](C)C", "bond_dissociation_enthalpy_kj_per_mol": 361}
{"bond": "C-C", "radicals_formed": "C[C](C)CCC(C)C(=O)N=[N+]=[N-] + methyl radical, [CH3]", "bond_dissociation_enthalpy_kj_per_mol": 363}
{"bond": "C-C", "radicals_formed": "C[CH]CCC(C)(C)C + [N-]=[N+]=N[C]=O", "bond_dissociation_enthalpy_kj_per_mol": 373}
{"bond": "C-N", "radicals_formed": "CC([C]=O)CCC(C)(C)C + [N]=[N+]=[N-]", "bond_dissociation_enthalpy_kj_per_mol": 330}
{"bond": "C-H", "radicals_formed": "[CH2]C(CCC(C)(C)C)C(=O)N=[N+]=[N-] + hydrogen atom, [H]", "bond_dissociation_enthalpy_kj_per_mol": 427}
{"bond": "C-H", "radicals_formed": "C[C](CCC(C)(C)C)C(=O)N=[N+]=[N-] + hydrogen atom, [H]", "bond_dissociation_enthalpy_kj_per_mol": 371}
{"bond": "C-H", "radicals_formed": "CC([CH]CC(C)(C)C)C(=O)N=[N+]=[N-] + hydrogen atom, [H]", "bond_dissociation_enthalpy_kj_per_mol": 413}
{"bond": "C-H", "radicals_formed": "CC(C[CH]C(C)(C)C)C(=O)N=[N+]=[N-] + hydrogen atom, [H]", "bond_dissociation_enthalpy_kj_per_mol": 414}
{"bond": "C-H", "radicals_formed": "[CH2]C(C)(C)CCC(C)C(=O)N=[N+]=[N-] + hydrogen atom, [H]", "bond_dissociation_enthalpy_kj_per_mol": 427}

CN(C)c1cccc2ccc(N)cc12:

{"bond": "C-N", "radicals_formed": "methyl radical, [CH3] + C[N]c1cccc2ccc(N)cc12", "bond_dissociation_enthalpy_kj_per_mol": 271}
{"bond": "C-N", "radicals_formed": "C[N]C + Nc1ccc2ccc[c]c2c1", "bond_dissociation_enthalpy_kj_per_mol": 392}
{"bond": "C-N", "radicals_formed": "CN(C)c1cccc2cc[c]cc12 + amino radical, [NH2]", "bond_dissociation_enthalpy_kj_per_mol": 436}
{"bond": "C-H", "radicals_formed": "[CH2]N(C)c1cccc2ccc(N)cc12 + hydrogen atom, [H]", "bond_dissociation_enthalpy_kj_per_mol": 384}
{"bond": "C-H", "radicals_formed": "CN(C)c1[c]ccc2ccc(N)cc12 + hydrogen atom, [H]", "bond_dissociation_enthalpy_kj_per_mol": 469}
{"bond": "C-H", "radicals_formed": "CN(C)c1c[c]cc2ccc(N)cc12 + hydrogen atom, [H]", "bond_dissociation_enthalpy_kj_per_mol": 470}
{"bond": "C-H", "radicals_formed": "CN(C)c1cc[c]c2ccc(N)cc12 + hydrogen atom, [H]", "bond_dissociation_enthalpy_kj_per_mol": 474}
{"bond": "C-H", "radicals_formed": "CN(C)c1cccc2[c]cc(N)cc12 + hydrogen atom, [H]", "bond_dissociation_enthalpy_kj_per_mol": 472}
{"bond": "C-H", "radicals_formed": "CN(C)c1cccc2c[c]c(N)cc12 + hydrogen atom, [H]", "bond_dissociation_enthalpy_kj_per_mol": 473}
{"bond": "N-H", "radicals_formed": "CN(C)c1cccc2ccc([NH])cc12 + hydrogen atom, [H]", "bond_dissociation_enthalpy_kj_per_mol": 372}
{"bond": "C-H", "radicals_formed": "CN(C)c1cccc2ccc(N)[c]c12 + hydrogen atom, [H]", "bond_dissociation_enthalpy_kj_per_mol": 473}

CC(=O)Nc1ccc(Br)cc1:

{"bond": "C-C", "radicals_formed": "methyl radical, [CH3] + O=[C]Nc1ccc(Br)cc1", "bond_dissociation_enthalpy_kj_per_mol": 369}
{"bond": "C-N", "radicals_formed": "acetyl radical, C[C]=O + [NH]c1ccc(Br)cc1", "bond_dissociation_enthalpy_kj_per_mol": 346}
{"bond": "C-N", "radicals_formed": "CC([NH])=O + Brc1cc[c]cc1", "bond_dissociation_enthalpy_kj_per_mol": 460}
{"bond": "C-Br", "radicals_formed": "CC(=O)Nc1cc[c]cc1 + bromine atom, [Br]", "bond_dissociation_enthalpy_kj_per_mol": 346}
{"bond": "C-H", "radicals_formed": "[CH2]C(=O)Nc1ccc(Br)cc1 + hydrogen atom, [H]", "bond_dissociation_enthalpy_kj_per_mol": 410}
{"bond": "N-H", "radicals_formed": "CC(=O)[N]c1ccc(Br)cc1 + hydrogen atom, [H]", "bond_dissociation_enthalpy_kj_per_mol": 402}
{"bond": "C-H", "radicals_formed": "CC(=O)Nc1[c]cc(Br)cc1 + hydrogen atom, [H]", "bond_dissociation_enthalpy_kj_per_mol": 473}
{"bond": "C-H", "radicals_formed": "CC(=O)Nc1c[c]c(Br)cc1 + hydrogen atom, [H]", "bond_dissociation_enthalpy_kj_per_mol": 477}